**Conformers, computed (isolated molecules, atoms numbered as in the SMILES, hydrogens last, ±0.1 kcal/mol)**

CC[C@H]1CC[C@H]([N+](=O)[O-])CC1

| conformer | shape | relative energy (kcal/mol) |
| --- | --- | --- |
| 1 | C1-C2-C3-C4 63°; C5-C6-N7-O8 119°; C2 on C3 equatorial; N7 on C6 equatorial | 0.00 |
| 2 | C1-C2-C3-C4 -62°; C5-C6-N7-O8 119°; C2 on C3 equatorial; N7 on C6 equatorial | 0.88 |
| 3 | C1-C2-C3-C4 178°; C5-C6-N7-O8 128° | 5.76 |
| 4 | C1-C2-C3-C4 174°; C5-C6-N7-O8 164° | 6.09 |
| 5 | C1-C2-C3-C4 -57°; C5-C6-N7-O8 127° | 6.82 |

COc1c(C(C)C)ccnc1NC(=O)Cc1nc(O)ns1

| conformer | shape | relative energy (kcal/mol) |
| --- | --- | --- |
| 1 | C1-O2-C3-C4 92°; C3-C4-C5-C6 119°; N10-C11-N12-C13 -32°; C11-N12-C13-O14 -178°; N12-C13-C15-C16 -60° | 0.00 |
| 2 | C1-O2-C3-C4 -93°; C3-C4-C5-C6 -114°; N10-C11-N12-C13 31°; C11-N12-C13-O14 178°; N12-C13-C15-C16 59° | 0.03 |
| 3 | C1-O2-C3-C4 92°; C3-C4-C5-C6 84°; N10-C11-N12-C13 8°; C11-N12-C13-O14 178°; N12-C13-C15-C16 68° | 1.20 |
| 4 | C1-O2-C3-C4 90°; C3-C4-C5-C6 116°; N10-C11-N12-C13 -15°; C11-N12-C13-O14 176°; N12-C13-C15-C16 -166° | 1.39 |
| 5 | C1-O2-C3-C4 94°; C3-C4-C5-C6 91°; N10-C11-N12-C13 -13°; C11-N12-C13-O14 175°; N12-C13-C15-C16 -168° | 2.03 |

COc1c(NN)c(OC(F)(F)F)c(C)c2n[nH]nc12

| conformer | shape | relative energy (kcal/mol) |
| --- | --- | --- |
| 1 | C1-O2-C3-C4 148°; C3-C4-N5-N6 61°; C4-N5-N6-H24 39°; C4-C7-O8-C9 94°; C7-O8-C9-F10 -177° | 0.00 |
| 2 | C1-O2-C3-C4 -142°; C3-C4-N5-N6 118°; C4-N5-N6-H24 -31°; C4-C7-O8-C9 -95°; C7-O8-C9-F10 169° | 0.16 |
| 3 | C1-O2-C3-C4 167°; C3-C4-N5-N6 116°; C4-N5-N6-H24 -33°; C4-C7-O8-C9 -95°; C7-O8-C9-F10 49° | 0.28 |
| 4 | C1-O2-C3-C4 77°; C3-C4-N5-N6 54°; C4-N5-N6-H24 -80°; C4-C7-O8-C9 -95°; C7-O8-C9-F10 179° | 1.22 |
| 5 | C1-O2-C3-C4 142°; C3-C4-N5-N6 -122°; C4-N5-N6-H24 93°; C4-C7-O8-C9 -107°; C7-O8-C9-F10 139° | 2.82 |